Distorted molecules, calculated positions (Å) and forces (eV/Å, ±0.009). Atoms in the order of the SMILES, hydrogens last

**C=C/C=C(\C=O)C(F)F**

Energy above the relaxed shape: 2.80 eV

atom  x (Å)  y (Å)  z (Å)  Fx (eV/Å)  Fy (eV/Å)  Fz (eV/Å)
C1    -1.63  0.39   2.31   0.09       0.17       0.01
C2    -1.13  -0.23  1.23   -0.04      -0.16      -0.05
C3    -0.09  0.39   0.42   -0.54      -0.76      0.10
C4    0.50   -0.13  -0.67  2.86       4.36       -0.23
C5    0.44   -1.29  -1.37  -11.35     -1.10      11.26
O6    0.80   -1.93  -2.16  6.85       -5.73      -10.89
C7    1.54   0.64   -1.43  0.27       1.50       0.64
F8    0.99   1.17   -2.55  0.01       -0.04      -0.10
F9    2.00   1.68   -0.69  0.25       0.18       -0.09
H10   -1.28  1.37   2.60   -0.01      0.01       0.03
H11   -2.40  -0.06  2.91   0.01       0.00       -0.01
H12   -1.50  -1.21  0.97   0.11       0.03       -0.12
H13   0.23   1.37   0.75   0.09       -0.02      -0.14
H14   -0.61  -2.03  -0.74  1.34       1.55       -0.41
H15   2.38   0.03   -1.73  0.07       0.02       -0.02

**C=CC/C(=N/O)[C@@H]1CO1**

Energy above the relaxed shape: 0.47 eV

atom  x (Å)  y (Å)  z (Å)  Fx (eV/Å)  Fy (eV/Å)  Fz (eV/Å)
C1    -1.40  -1.94  1.82   -0.64      -0.20      1.02
C2    -0.90  -1.52  0.69   1.22       1.20       -2.07
C3    -1.10  -0.11  0.16   -1.70      1.33       2.54
C4    0.11   0.74   0.16   2.36       -2.66      -3.05
N5    0.34   1.62   1.01   -1.20      1.06       1.66
O6    1.54   2.26   0.83   0.88       1.28       0.97
C7    1.19   0.35   -0.89  -0.94      0.72       -0.02
C8    0.88   0.54   -2.33  0.08       -0.81      1.67
O9    0.93   -0.77  -1.75  0.00       0.56       0.39
H10   -2.03  -1.36  2.45   -0.27      0.64       0.10
H11   -1.24  -2.91  2.19   0.36       -1.21      0.16
H12   -0.25  -2.10  0.03   -0.33      -0.19      0.53
H13   -1.79  0.49   0.87   0.52       -1.15      -1.05
H14   -1.53  -0.14  -0.81  -0.24      -0.02      -0.63
H15   1.55   2.89   1.59   0.01       -0.90      -1.12
H16   2.22   0.49   -0.57  -0.02      -0.20      -0.04
H17   1.65   0.77   -3.02  0.67       0.20       -0.63
H18   -0.11  0.86   -2.54  -0.77      0.34       -0.44

**N#CCC(=O)SCc1ccc(N)cc1**

Energy above the relaxed shape: 4.44 eV

atom  x (Å)  y (Å)  z (Å)  Fx (eV/Å)  Fy (eV/Å)  Fz (eV/Å)
N1    2.31   -5.38  1.44   0.83       -3.53      -0.73
C2    2.06   -4.28  1.53   -1.00      3.85       2.16
C3    1.76   -2.90  1.99   2.26       -0.20      0.32
C4    1.81   -2.10  0.78   -3.21      2.96       -7.62
O5    1.27   -2.41  -0.40  2.80       0.70       5.97
S6    2.29   -0.31  0.94   0.93       -3.57      3.56
C7    1.89   0.35   -0.54  -1.90      4.18       -1.80
C8    0.35   0.89   -0.53  2.69       -1.74      -2.87
C9    0.09   2.18   -0.23  -1.69      1.54       3.59
C10   -1.32  2.50   -0.11  6.21       7.83       2.84
C11   -2.21  1.76   -0.65  -9.01      3.95       0.69
N12   -3.63  2.21   -0.62  0.70       -5.79      -2.13
C13   -2.00  0.59   -1.07  4.23       -8.79      -4.57
C14   -0.63  0.12   -1.20  -1.78      3.46       3.31
H15   2.56   -2.43  2.71   -1.60      -1.43      -0.97
H16   0.75   -2.79  2.37   -0.07      -0.26      0.38
H17   2.64   1.31   -0.52  -1.82      -2.27      -0.84
H18   1.93   -0.35  -1.37  0.76       0.02       -0.21
H19   0.82   2.79   0.37   -0.75      -0.52      -1.13
H20   -1.55  3.64   0.34   0.40       -3.29      -1.30
H21   -3.74  3.15   -0.56  -0.44      3.39       -0.18
H22   -4.18  1.73   -1.45  1.52       1.85       2.42
H23   -2.73  -0.07  -1.53  -0.23      0.43       0.28
H24   -0.30  -0.80  -1.50  0.17       -2.77      -1.17

**S[C@@H]1CC[C@H](Br)C1**

Energy above the relaxed shape: 1.99 eV

atom  x (Å)  y (Å)  z (Å)  Fx (eV/Å)  Fy (eV/Å)  Fz (eV/Å)
S1    -1.92  1.78   -0.35  -0.80      0.53       -0.44
C2    -0.44  1.06   0.28   1.45       1.22       1.29
C3    0.58   0.68   -0.78  3.63       3.76       -1.77
C4    1.44   -0.53  -0.39  -9.02      0.71       1.28
C5    0.14   -1.33  0.32   0.15       4.09       -3.16
Br6   -1.02  -2.11  -1.04  0.28       -0.13      -0.04
C7    -0.62  -0.21  1.02   -1.58      -2.48      3.43
H8    -2.25  0.71   -1.10  -0.05      0.06       -0.01
H9    -0.05  1.82   1.11   -0.59      -1.12      -2.22
H10   0.17   0.70   -1.81  0.02       -0.62      0.84
H11   1.36   1.56   -0.85  -1.45      -1.12      -0.07
H12   2.01   -0.29  0.37   3.18       1.01       3.46
H13   1.81   -1.08  -1.10  2.13       -2.54      -3.69
H14   0.51   -2.06  0.88   1.00       -3.41      2.65
H15   -1.78  -0.48  1.21   2.68       0.52       -0.26
H16   -0.10  -0.07  2.04   -1.03      -0.48      -1.30